Calculated proton affinities of S=CCS (gas phase, 298.15 K, ±0.016 eV)

| ion formed | atom | proton affinity (eV) |
| --- | --- | --- |
| SCC=[SH+] | S | 8.425 |